## Reaction enthalpies from bond strengths (calculated, isolated molecules, 298.15 K, bond dissociation enthalpies in kcal/mol, ±0.5 kcal/mol)

CC(=O)C(O)COP(=O)(O)O + N → CC(=O)C(O)CN + O=P(O)(O)O: ΔH 1.6 kcal/mol
  broken: C-O in CC(=O)C(O)COP(=O)(O)O 97.4, N-H in N 107.2
  formed: C-N in CC(=O)C(O)CN 88.3, O-H in O=P(O)(O)O 114.7